Computed geometry (gas phase, Å, at the energy minimum)

CC(=O)N[C@@H]1CCc2ncoc21, C8H10N2O2

22
CC(=O)N[C@@H]1CCc2ncoc21
H 1.730 -0.661 -2.800
C -0.202 -3.449 -0.452
H 2.387 0.467 -0.860
H -0.538 -4.436 -0.189
C 0.893 -0.476 -2.129
C 0.692 -0.063 0.375
H -2.612 1.901 1.471
O 0.637 2.369 1.648
C 0.391 -1.449 -0.051
H 0.077 -0.071 -2.728
C 1.303 0.475 -0.962
O -0.051 -2.572 0.583
N 0.082 -2.993 -1.629
C -0.435 1.834 1.424
C 0.468 -1.684 -1.366
N -0.513 0.629 0.800
C -1.748 2.451 1.836
H 1.416 0.026 1.183
H -1.782 3.472 1.465
H -1.409 0.235 0.579
H 0.995 1.505 -1.123
H -1.782 2.489 2.923

Rotational constants (GHz): 2.054, 0.574, 0.500

CC(=O)N[C@@H]1CCc2nnc(Cc3cccnc3)cc2C1, C16H18N4O

39
CC(=O)N[C@@H]1CCc2nnc(Cc3cccnc3)cc2C1
C -2.444 -0.144 3.228
N -1.630 -1.387 5.130
H 1.868 0.283 -0.115
H 0.680 1.805 -3.289
H 5.925 0.164 -1.873
C -2.492 1.160 2.472
H -1.195 0.596 4.808
C -3.107 -1.277 2.759
H -3.519 1.514 2.401
H 5.281 0.619 -3.463
H -1.592 0.912 -3.512
H 5.671 -1.073 -3.095
C 1.276 0.790 -0.876
C 3.900 -0.416 -2.131
C -0.178 0.791 -0.493
N 2.887 0.314 -2.667
N -2.877 0.855 0.116
H -1.053 -0.697 -3.093
H 0.794 0.333 -4.255
C 1.515 0.137 -2.234
C -2.275 -2.457 4.664
C 0.557 0.717 -3.262
C -1.724 -0.264 4.413
C -0.879 0.364 -2.898
H -3.524 -3.350 3.162
C -1.193 0.627 -1.450
C -0.593 0.974 0.808
H -2.189 -3.360 5.254
H -1.910 1.909 3.010
H 0.123 1.089 1.612
H 1.628 1.825 -0.928
C -1.962 1.005 1.074
H 3.090 0.991 -3.380
O 3.704 -1.243 -1.257
C -3.023 -2.451 3.490
C 5.275 -0.145 -2.688
H -3.673 -1.229 1.837
N -2.488 0.661 -1.142
H 1.342 -0.938 -2.139

Rotational constants (GHz): 0.522, 0.145, 0.124

CC(=O)N[C@@H]1CCc2nocc2C[C@@H]1[N+](=O)[O-], C10H13N3O4

30
CC(=O)N[C@@H]1CCc2nocc2C[C@@H]1[N+](=O)[O-]
O -2.106 2.472 0.546
H -0.848 1.169 -1.275
C -0.516 4.045 1.401
C 0.420 -0.683 1.438
O 1.390 -3.895 -1.552
O 1.274 0.550 -2.636
H 0.416 4.019 1.960
C -0.983 2.676 0.980
C -0.009 -2.140 1.251
H 0.254 -0.410 2.481
H -1.812 -1.106 -1.210
C -0.272 0.315 -0.916
H -0.886 -0.761 -2.662
C -0.802 -0.946 -1.594
N 1.189 -3.715 -0.184
H 0.894 1.907 1.270
H -1.094 -2.221 1.362
H 0.444 -2.755 2.026
C 0.713 -2.944 -2.211
H -1.432 0.191 0.809
H 0.799 -2.958 -3.284
H -0.378 4.654 0.508
C 0.398 -2.680 -0.075
N -0.071 1.674 1.107
O 2.013 0.839 -0.625
C 0.051 -2.141 -1.346
C -0.367 0.342 0.616
H 1.487 -0.587 1.242
N 1.126 0.585 -1.427
H -1.293 4.506 2.003

Rotational constants (GHz): 0.963, 0.314, 0.281

CC(=O)N[C@@H]1CCc2nocc2C[C@H]1[N+](=O)[O-], C10H13N3O4

30
CC(=O)N[C@@H]1CCc2nocc2C[C@H]1[N+](=O)[O-]
O 0.799 -3.109 0.740
N 0.692 -0.978 1.464
H -0.059 1.571 0.839
C -1.003 1.805 -1.695
N -1.526 0.488 1.811
H 1.139 -3.558 3.316
N 0.426 1.970 -3.442
O -0.301 3.152 -3.309
C 0.577 -0.174 -2.276
H 2.678 -2.901 2.775
O -2.525 -0.200 1.704
C 0.000 1.181 -2.491
C 1.629 -2.664 2.942
H -0.652 -1.289 -0.060
H 0.843 -0.339 2.226
C -1.708 1.210 -0.526
C -1.133 3.026 -2.266
H -2.312 0.353 -0.824
H -1.755 3.877 -2.051
H -2.388 1.945 -0.098
H -0.182 -0.935 -2.474
C -0.732 0.762 0.560
C 1.003 -2.294 1.622
O -1.097 0.956 2.857
C 1.113 -0.352 -0.855
H 1.380 -0.324 -2.994
H 1.699 -1.270 -0.824
H 1.557 -1.871 3.683
H 1.780 0.475 -0.598
C 0.056 -0.514 0.244

Rotational constants (GHz): 0.808, 0.311, 0.245

CC(=O)N[C@@H]1CN(CNc2ccnc(C#N)c2)[C@@]2(CN)SCO[C@@H]12, C15H20N6O2S

44
CC(=O)N[C@@H]1CN(CNc2ccnc(C#N)c2)[C@@]2(CN)SCO[C@@H]12
H -1.718 -1.738 -1.358
S -2.761 -2.225 1.849
C 3.834 2.125 0.665
H 2.534 4.173 2.790
H 1.473 -0.871 1.263
H -0.249 0.790 2.941
C -1.441 -1.491 0.793
H -0.292 -0.961 3.064
O -3.544 -1.403 -0.468
N 0.802 -2.092 -0.135
C -3.750 -2.517 0.355
O 0.015 -0.574 -2.581
C -0.774 0.290 -2.943
H -0.844 -3.440 0.185
H 0.531 -1.698 -1.032
N 5.713 2.070 -1.135
H -2.373 1.457 -2.506
C 2.052 0.972 1.795
H -0.014 -2.867 1.618
H -0.858 1.749 0.530
N 3.659 3.274 1.333
H 0.208 1.476 -4.394
N -1.012 -0.197 1.295
N 1.327 -0.176 1.996
C 3.087 0.974 0.845
H -1.556 1.527 -4.554
H -3.425 -3.438 -0.136
C 2.679 3.253 2.237
H -4.804 -2.577 0.611
H 0.174 0.577 -0.310
H -0.643 0.084 -5.047
C -1.937 0.355 -0.756
C -0.074 -0.131 2.391
H -2.847 0.834 -0.403
C 1.865 2.163 2.509
H 3.290 0.093 0.251
N -1.746 0.770 -2.132
C -0.706 0.890 -4.322
C -0.355 -2.564 0.626
C -0.792 0.716 0.186
H 1.117 2.250 3.282
H 1.422 -2.869 -0.324
C -2.152 -1.147 -0.549
C 4.884 2.116 -0.327

Rotational constants (GHz): 0.341, 0.148, 0.121

CC(=O)N[C@@H]1CN[C@@H](C(C)C)[C@@H]2C[C@H](N)C[C@]23CCCC[C@@H]13, C18H33N3O

55
CC(=O)N[C@@H]1CN[C@@H](C(C)C)[C@@H]2C[C@H](N)C[C@]23CCCC[C@@H]13
C 0.253 2.913 3.006
C 0.357 -0.019 1.987
H 1.677 0.720 -0.148
H 1.418 -3.685 2.256
C -1.625 -1.670 -1.353
H 0.944 0.241 2.866
C 0.765 -0.154 -2.326
C 1.753 2.193 -2.264
H -0.685 -3.704 0.046
H -1.983 1.305 -0.829
H 1.672 2.742 1.552
H 1.844 4.404 3.030
C 0.147 1.299 1.168
H 0.511 -5.074 1.689
C -0.201 -3.194 0.885
C -2.315 -0.471 -2.036
H -1.644 -3.948 2.303
C 1.164 1.083 -3.132
H -1.394 1.455 -2.477
H -3.330 -0.366 -1.642
O -0.781 2.480 3.491
N -2.314 -0.644 -3.493
C -1.483 0.768 -1.638
H 2.747 1.886 -1.924
H 1.666 -0.643 -1.944
C 0.906 2.488 -1.026
C -0.134 0.215 -1.132
H -2.827 0.112 -3.930
H -0.615 -0.353 2.356
C -1.240 -2.988 1.982
H -2.342 -2.329 -0.865
C -0.666 -1.015 -0.362
H 1.890 3.099 -2.858
H -0.792 -2.513 2.856
H -0.922 1.523 1.156
N 1.106 -1.054 1.278
H 1.102 -2.198 -0.454
H 0.261 -0.853 -2.991
C 0.914 -4.108 1.384
H -2.802 -1.497 -3.737
H -1.085 -2.257 -2.098
H 1.884 0.797 -3.901
H -1.308 -0.611 0.428
C 0.378 -1.887 0.309
H -2.074 -2.369 1.652
H 0.289 1.461 -3.665
N 0.771 2.420 1.855
H 1.605 -1.629 1.939
H 1.421 3.234 -0.420
H -0.052 2.934 -1.305
H 0.345 4.847 3.873
H 1.438 3.676 4.596
C 0.691 1.184 -0.256
H 1.662 -4.281 0.610
C 1.031 4.034 3.652

Rotational constants (GHz): 0.319, 0.241, 0.173